Computed isomers (isolated molecules, 298.15 K):

**C9H12F4O (±0.6 kcal/mol)**

| isomer | enthalpy above the lowest of these (kcal/mol) |
| --- | --- |
| CC(=O)[C@H]1C[C@H](F)CC[C@@H]1C(F)(F)F | 0.0 |
| F[C@H]1CC[C@H]2OCC[C@H]2[C@@H]1C(F)(F)F | 11.9 |

**C11H10F3N7O2S (±0.3 kcal/mol)**

| isomer | enthalpy above the lowest of these (kcal/mol) |
| --- | --- |
| C#Cc1nn[nH]c1C(=O)[C@](C)(N)Sc1n[nH]nc1O[C@@H](F)C(F)F | 0.0 |
| C#Cc1nn[nH]c1C(=O)[C@](C)(N)Sc1n[nH]nc1O[C@H](F)C(F)F | 3.0 |

**C11H11NO2 (±0.2 kcal/mol)**

| isomer | enthalpy above the lowest of these (kcal/mol) |
| --- | --- |
| C=C[C@H](O/C=C/C=O)c1ccncc1 | 0.0 |
| C=C[C@H](O/C=C\C=O)c1ccncc1 | 2.8 |

**C10H11ClOS (±0.2 kcal/mol)**

| isomer | enthalpy above the lowest of these (kcal/mol) |
| --- | --- |
| C[S@](=O)[C@H]1C[C@@H]1c1ccc(Cl)cc1 | 0.0 |
| C[S@](=O)[C@@H]1C[C@H]1c1ccc(Cl)cc1 | 0.6 |
| C[S@](=O)[C@@H]1C[C@@H]1c1ccc(Cl)cc1 | 1.9 |
| C[S@](=O)[C@H]1C[C@H]1c1ccc(Cl)cc1 | 2.8 |

**C15H23NO3S3 (±0.3 kcal/mol)**

| isomer | enthalpy above the lowest of these (kcal/mol) |
| --- | --- |
| CCO[C@H]1CS[C@]2(O)[C@@H](CSc3cocn3)CSCC[C@@H]2C1 | 0.0 |
| CCO[C@H]1CS[C@]2(O)[C@H](CSc3cocn3)CSCC[C@H]2C1 | 0.2 |
| CCO[C@H]1CS[C@@]2(O)[C@H](CSc3cocn3)CSCC[C@H]2C1 | 2.3 |
| CCO[C@H]1CS[C@]2(O)[C@@H](CCSC[C@@H]2CSc2cocn2)C1 | 2.6 |

**C10H8N6O3 (±0.8 kcal/mol)**

| isomer | enthalpy above the lowest of these (kcal/mol) |
| --- | --- |
| NC(=O)c1nnn(C(=O)NC(=O)c2ccccc2)n1 | 0.0 |
| O/N=C(\Oc1cnnc(/C=N/O)c1)c1ccncn1 | 105.7 |

**C14H21N4O4P (±0.3 kcal/mol)**

| isomer | enthalpy above the lowest of these (kcal/mol) |
| --- | --- |
| CP(C)NC(=O)[C@]1(C(N)=O)CC[C@@H]1[C@H](O)c1c[nH]cc1/C=N/O | 0.0 |
| CP(C)NC(=O)[C@]1(C(N)=O)CC[C@H]1[C@@H](O)c1c[nH]cc1/C=N\O | 0.7 |
| CP(C)NC(=O)[C@]1(C(N)=O)CC[C@H]1[C@H](O)c1c[nH]cc1/C=N/O | 1.2 |
| CP(C)NC(=O)[C@]1(C(N)=O)CC[C@H]1[C@H](O)c1c[nH]cc1/C=N\O | 2.1 |

**C10H10O2 (±0.2 kcal/mol)**

| isomer | enthalpy above the lowest of these (kcal/mol) |
| --- | --- |
| C#CC/C(=C\C=C)C(=O)C(C)=O | 0.0 |
| C#CC/C(=C/C=C)C(=O)C(C)=O | 1.4 |